Computed positions (Å), relaxed positions (Å), forces (eV/Å, ±0.009) and work on the way back, half of force times distance (eV), distorted molecules. Atoms in the order of the SMILES, hydrogens last

C=C(C)[C@H]1CC[C@@H](C(N)=O)CC1

C1: at (1.053, 1.765, -2.781); relaxed (1.053, 1.765, -2.781); force (-0.015, -0.017, 0.037); work (0.000)
C2: at (1.108, 0.860, -1.800); relaxed (1.108, 0.860, -1.800); force (0.010, 0.030, -0.024); work (0.000)
C3: at (2.267, -0.088, -1.683); relaxed (2.267, -0.088, -1.683); force (-0.027, -0.019, 0.036); work (0.000)
C4: at (0.003, 0.760, -0.779); relaxed (0.003, 0.760, -0.779); force (-0.004, -0.006, -0.021); work (0.000)
C5: at (-0.755, -0.569, -0.870); relaxed (-0.755, -0.569, -0.870); force (0.051, 0.080, 0.023); work (0.000)
C6: at (-1.924, -0.607, 0.109); relaxed (-1.924, -0.607, 0.109); force (1.616, 3.090, 0.163); work (0.000)
C7: at (-1.540, -0.310, 1.567); relaxed (-1.540, -0.310, 1.567); force (0.038, 0.058, 0.004); work (0.000)
C8: at (-1.003, -1.529, 2.302); relaxed (-1.003, -1.529, 2.302); force (0.010, 0.012, -0.012); work (0.000)
N9: at (0.188, -2.054, 1.893); relaxed (0.188, -2.054, 1.893); force (-0.010, -0.025, 0.027); work (0.000)
O10: at (-1.630, -2.043, 3.211); relaxed (-1.630, -2.043, 3.211); force (-0.006, -0.013, 0.005); work (0.000)
C11: at (-0.644, 0.935, 1.660); relaxed (-0.644, 0.935, 1.660); force (-0.007, 0.008, 0.012); work (0.000)
C12: at (0.502, 0.985, 0.651); relaxed (0.502, 0.985, 0.651); force (-0.023, -0.030, -0.015); work (0.000)
H13: at (0.221, 2.451, -2.864); relaxed (0.221, 2.451, -2.864); force (0.000, 0.003, -0.002); work (0.000)
H14: at (1.836, 1.840, -3.523); relaxed (1.836, 1.840, -3.523); force (0.012, -0.001, -0.011); work (0.000)
H15: at (2.966, 0.054, -2.502); relaxed (2.966, 0.054, -2.502); force (0.022, 0.006, -0.026); work (0.000)
H16: at (1.933, -1.127, -1.700); relaxed (1.933, -1.127, -1.700); force (0.004, 0.002, -0.001); work (0.000)
H17: at (2.809, 0.062, -0.747); relaxed (2.809, 0.062, -0.747); force (-0.001, 0.000, -0.006); work (0.000)
H18: at (-0.717, 1.557, -1.000); relaxed (-0.717, 1.557, -1.000); force (0.003, -0.007, 0.002); work (0.000)
H19: at (-1.128, -0.702, -1.887); relaxed (-1.128, -0.702, -1.887); force (0.000, -0.001, -0.010); work (0.000)
H20: at (-0.076, -1.404, -0.682); relaxed (-0.076, -1.404, -0.682); force (-0.006, -0.005, 0.001); work (0.000)
H21: at (-2.645, 0.156, -0.197); relaxed (-2.645, 0.156, -0.197); force (0.040, 0.059, 0.008); work (0.000)
H22: at (-2.398, -1.489, 0.056); relaxed (-2.440, -1.566, 0.052); force (-1.731, -3.261, -0.186); work (0.162)
H23: at (-2.457, -0.098, 2.115); relaxed (-2.457, -0.098, 2.115); force (-0.001, 0.003, 0.004); work (0.000)
H24: at (0.787, -1.575, 1.252); relaxed (0.787, -1.575, 1.252); force (0.013, 0.015, -0.013); work (0.000)
H25: at (0.567, -2.805, 2.442); relaxed (0.567, -2.805, 2.442); force (-0.008, 0.013, -0.005); work (0.000)
H26: at (-0.263, 1.043, 2.676); relaxed (-0.263, 1.043, 2.676); force (0.006, 0.003, 0.006); work (0.000)
H27: at (-1.286, 1.802, 1.475); relaxed (-1.286, 1.802, 1.475); force (0.006, -0.013, 0.002); work (0.000)
H28: at (0.995, 1.956, 0.715); relaxed (0.995, 1.956, 0.715); force (0.008, 0.013, 0.002); work (0.000)
H29: at (1.271, 0.249, 0.899); relaxed (1.271, 0.249, 0.899); force (0.000, 0.002, 0.002); work (0.000)

Sum of the work: 0.162 eV. Energy above the relaxed shape: 0.149 eV

c1coc([C@@H]2N[C@H]2[C@H]2CO2)c1

C1: at (-2.337, -0.709, -2.662); relaxed (-2.244, -0.726, -2.702); force (8.747, -0.087, -13.599); work (0.679)
C2: at (-3.014, -0.795, -1.704); relaxed (-3.049, -0.785, -1.614); force (-8.678, -0.264, 13.146); work (0.742)
O3: at (-2.324, -0.299, -0.531); relaxed (-2.396, -0.328, -0.510); force (-3.900, -1.232, 3.087); work (0.191)
C4: at (-1.053, -0.003, -0.754); relaxed (-1.145, 0.032, -0.917); force (-5.830, -2.207, -11.166); work (1.140)
C5: at (-0.136, 0.582, 0.035); relaxed (-0.239, 0.531, 0.123); force (-7.001, 1.707, 8.363); work (0.685)
N6: at (1.060, 0.732, -0.378); relaxed (1.130, 0.817, -0.327); force (9.387, 4.525, -0.586); work (0.506)
C7: at (0.842, -0.296, 0.637); relaxed (0.905, -0.287, 0.603); force (2.765, -1.798, 0.611); work (0.069)
C8: at (1.383, -0.063, 2.053); relaxed (1.357, -0.145, 2.015); force (-4.795, -3.183, -0.521); work (0.203)
C9: at (2.673, 0.340, 2.296); relaxed (2.672, 0.406, 2.335); force (3.950, 2.744, 1.020); work (0.108)
O10: at (1.513, 1.264, 2.511); relaxed (1.485, 1.198, 2.481); force (0.356, -0.694, -0.284); work (0.022)
C11: at (-1.127, -0.169, -2.198); relaxed (-0.996, -0.189, -2.246); force (7.862, 1.257, 0.862); work (0.482)
H12: at (-2.449, -1.101, -3.766); relaxed (-2.507, -1.020, -3.702); force (-0.133, 1.111, 2.601); work (0.132)
H13: at (-4.066, -1.063, -1.560); relaxed (-4.063, -1.104, -1.460); force (0.775, 0.093, 0.485); work (0.024)
H14: at (-0.631, 1.225, 0.921); relaxed (-0.674, 1.206, 0.849); force (1.034, -0.793, -2.067); work (0.060)
H15: at (1.552, 1.601, 0.166); relaxed (1.462, 1.615, 0.209); force (-1.457, -2.439, -1.906); work (0.008)
H16: at (1.077, -1.288, 0.170); relaxed (1.037, -1.269, 0.168); force (-0.654, 0.829, 0.894); work (0.020)
H17: at (0.870, -0.831, 2.780); relaxed (0.897, -0.820, 2.728); force (1.047, 1.634, -1.123); work (0.052)
H18: at (3.314, 0.781, 1.444); relaxed (3.321, 0.711, 1.523); force (-0.804, -1.226, 1.543); work (0.101)
H19: at (3.146, 0.092, 3.296); relaxed (3.156, 0.139, 3.265); force (-0.281, 0.242, -1.653); work (0.030)
H20: at (-0.087, -0.057, -2.720); relaxed (-0.108, 0.017, -2.816); force (-2.388, -0.215, 0.296); work (0.003)

Sum of the work: 5.256 eV. Energy above the relaxed shape: 4.981 eV

C=C[C@@H](OC/C=C\OC)C1CCC1

C1: at (1.673, -0.630, 1.993); relaxed (1.627, -0.704, 1.976); force (-8.301, -4.386, -3.459); work (0.383)
C2: at (0.444, -1.481, 1.573); relaxed (0.552, -1.385, 1.581); force (6.596, 14.363, -3.139); work (1.033)
C3: at (-0.380, -0.933, 0.463); relaxed (-0.395, -0.911, 0.522); force (-2.817, -3.975, 2.910); work (0.063)
O4: at (-0.430, -1.803, -0.647); relaxed (-0.370, -1.804, -0.590); force (-0.147, -0.285, -0.877); work (-0.029)
C5: at (0.729, -1.685, -1.454); relaxed (0.759, -1.603, -1.433); force (-1.042, 7.052, 2.371); work (0.298)
C6: at (0.724, -0.230, -2.284); relaxed (0.602, -0.383, -2.287); force (-5.694, -10.755, -1.089); work (1.172)
C7: at (1.167, 0.897, -2.129); relaxed (1.302, 0.742, -2.139); force (6.419, 5.151, 1.999); work (0.024)
O8: at (2.305, 0.924, -1.199); relaxed (2.237, 0.900, -1.164); force (-3.316, -1.649, -0.963); work (0.116)
C9: at (3.069, 1.998, -1.403); relaxed (3.059, 2.042, -1.338); force (0.122, 4.186, 4.673); work (0.243)
C10: at (-1.835, -0.777, 1.007); relaxed (-1.826, -0.871, 1.015); force (1.955, -5.576, 0.158); work (0.272)
C11: at (-2.096, 0.235, 2.037); relaxed (-2.074, 0.267, 2.035); force (1.367, 2.467, -0.984); work (0.055)
C12: at (-2.670, 1.091, 0.887); relaxed (-2.619, 1.140, 0.881); force (0.458, 2.914, 0.508); work (0.082)
C13: at (-2.703, -0.169, 0.022); relaxed (-2.770, -0.143, 0.031); force (-5.092, 0.848, 2.977); work (0.195)
H14: at (2.260, -1.078, 2.649); relaxed (2.287, -1.083, 2.743); force (2.770, -1.285, 2.874); work (0.176)
H15: at (1.777, 0.265, 1.515); relaxed (1.872, 0.250, 1.527); force (0.657, 2.237, -0.875); work (0.009)
H16: at (0.470, -2.305, 1.935); relaxed (0.324, -2.353, 2.016); force (-0.666, -10.231, 4.103); work (0.460)
H17: at (-0.128, -0.026, 0.159); relaxed (-0.095, 0.091, 0.192); force (1.857, 4.089, -1.174); work (0.250)
H18: at (0.839, -2.458, -2.026); relaxed (0.814, -2.494, -2.056); force (-0.105, -4.175, -3.855); work (0.134)
H19: at (1.547, -1.676, -0.837); relaxed (1.673, -1.538, -0.839); force (2.191, 0.175, 1.623); work (0.148)
H20: at (-0.016, -0.440, -3.052); relaxed (-0.155, -0.395, -3.058); force (-0.057, 0.716, -0.172); work (0.021)
H21: at (1.155, 1.678, -2.876); relaxed (1.147, 1.603, -2.780); force (-0.329, 0.444, 0.430); work (0.005)
H22: at (3.714, 2.054, -0.382); relaxed (3.707, 2.097, -0.470); force (-0.601, 0.019, -2.877); work (0.129)
H23: at (2.376, 2.946, -1.257); relaxed (2.456, 2.950, -1.398); force (1.496, -1.196, -0.724); work (0.108)
H24: at (3.568, 2.030, -2.336); relaxed (3.667, 1.950, -2.239); force (0.923, 0.063, -0.753); work (0.007)
H25: at (-2.151, -1.820, 1.337); relaxed (-2.121, -1.876, 1.318); force (0.439, 0.930, -0.567); work (-0.014)
H26: at (-1.262, 0.660, 2.542); relaxed (-1.206, 0.631, 2.582); force (1.062, 0.335, 0.229); work (0.029)
H27: at (-2.754, 0.054, 2.803); relaxed (-2.855, 0.005, 2.746); force (-1.967, -1.060, 1.385); work (0.086)
H28: at (-3.545, 1.727, 1.173); relaxed (-3.519, 1.718, 1.077); force (0.344, -0.795, -0.717); work (0.042)
H29: at (-1.895, 1.823, 0.499); relaxed (-1.857, 1.807, 0.480); force (-0.704, -0.788, 0.464); work (-0.011)
H30: at (-2.494, -0.038, -0.941); relaxed (-2.446, -0.109, -1.007); force (1.132, 0.025, -3.849); work (0.153)
H31: at (-3.753, -0.571, 0.159); relaxed (-3.782, -0.540, 0.077); force (1.051, 0.142, -0.626); work (0.013)

Sum of the work: 5.653 eV. Energy above the relaxed shape: 5.871 eV